## Computed reaction energies (gas phase, 298.15 K, ±0.03 eV)

{"reaction": "C#CC1CCN(N)CC1 + ClCl (chlorine) = C#CC1(Cl)CCN(N)CC1 + Cl (hydrogen chloride)", "type": "chlorination of a saturated carbon", "heat_of_reaction_ev": -1.267}
{"reaction": "COCCSC + ClCl (chlorine) = COCCSCCl + Cl (hydrogen chloride)", "type": "chlorination of a saturated carbon", "heat_of_reaction_ev": -1.183}
{"reaction": "C=CC(OC#N)C(=C)C + [H][H] (hydrogen) = C=CC(OC#N)C(C)C", "type": "hydrogenation of the C=C bond", "heat_of_reaction_ev": -1.320}
{"reaction": "[N-]=[N+]=NCC(=O)CF + ClCl (chlorine) = [N-]=[N+]=NC(Cl)C(=O)CF + Cl (hydrogen chloride)", "type": "chlorination of a saturated carbon", "heat_of_reaction_ev": -1.205}
{"reaction": "O=Cc1cc(O)ccn1 + CN (methylamine) = CN=Cc1cc(O)ccn1 + O (water)", "type": "imine formation with methylamine", "heat_of_reaction_ev": -0.274}
{"reaction": "OCc1ncncn1 + C (methane) = CO (methanol) + Cc1ncncn1", "type": "exchange of groups with methane", "heat_of_reaction_ev": 0.230}